# Reaction enthalpies from bond strengths, calculated (gas phase, 298.15 K, bond dissociation enthalpies in kJ/mol, ±3 kJ/mol)

CC(C)(C)C(Oc1ccc[nH]1)C(O)Cc1ncc(C(=O)O)[nH]1 + CCl (chloromethane) -> C (methane) + CC(C)(C)C(Oc1[nH]ccc1Cl)C(O)Cc1ncc(C(=O)O)[nH]1
Broken: H-C in CC(C)(C)C(Oc1ccc[nH]1)C(O)Cc1ncc(C(=O)O)[nH]1 501.2, C-Cl in CCl (chloromethane) 349.7
Formed: H-C in C (methane) 438.0, C-Cl in CC(C)(C)C(Oc1[nH]ccc1Cl)C(O)Cc1ncc(C(=O)O)[nH]1 420.3
ΔH = 850.9 - 858.3 = -7.4 kJ/mol